Conformers, computed (isolated molecules, atoms numbered as in the SMILES, hydrogens last, machine-learned potential, ±0.004 eV)

NCCC(=O)Nc1cccc(-c2ccccc2)c1

conformer,shape,ΔE (eV)
1,H19-N1-C2-C3 -70°; N1-C2-C3-C4 -72°; C2-C3-C4-O5 -139°; C3-C4-N6-C7 -179°; C4-N6-C7-C8 175°; hydrogen bond N6-H···N1 1.99 Å,0.000
2,H19-N1-C2-C3 -175°; N1-C2-C3-C4 70°; C2-C3-C4-O5 145°; C3-C4-N6-C7 -180°; C4-N6-C7-C8 3°; hydrogen bond N6-H···N1 1.98 Å,0.004
3,H19-N1-C2-C3 -171°; N1-C2-C3-C4 -66°; C2-C3-C4-O5 -5°; C3-C4-N6-C7 -179°; C4-N6-C7-C8 177°,0.083
4,H19-N1-C2-C3 170°; N1-C2-C3-C4 64°; C2-C3-C4-O5 12°; C3-C4-N6-C7 -178°; C4-N6-C7-C8 -4°,0.088
5,H19-N1-C2-C3 89°; N1-C2-C3-C4 -64°; C2-C3-C4-O5 -103°; C3-C4-N6-C7 -177°; C4-N6-C7-C8 176°,0.096

NCCC(=O)Nc1cccc(Br)c1

conformer,shape,ΔE (eV)
1,H14-N1-C2-C3 69°; N1-C2-C3-C4 71°; C2-C3-C4-O5 142°; C3-C4-N6-C7 -180°; C4-N6-C7-C8 -1°; hydrogen bond N6-H···N1 1.97 Å,0.000
2,H14-N1-C2-C3 173°; N1-C2-C3-C4 -71°; C2-C3-C4-O5 -142°; C3-C4-N6-C7 180°; C4-N6-C7-C8 -178°; hydrogen bond N6-H···N1 1.97 Å,0.009
3,H14-N1-C2-C3 168°; N1-C2-C3-C4 65°; C2-C3-C4-O5 12°; C3-C4-N6-C7 -178°; C4-N6-C7-C8 -3°,0.100
4,H14-N1-C2-C3 -75°; N1-C2-C3-C4 65°; C2-C3-C4-O5 12°; C3-C4-N6-C7 -178°; C4-N6-C7-C8 178°,0.103
5,H14-N1-C2-C3 -61°; N1-C2-C3-C4 63°; C2-C3-C4-O5 11°; C3-C4-N6-C7 -177°; C4-N6-C7-C8 173°,0.145

NCCC(=O)Nc1cccc(CN)c1

conformer,shape,ΔE (eV)
1,H15-N1-C2-C3 173°; N1-C2-C3-C4 -71°; C2-C3-C4-O5 -142°; C3-C4-N6-C7 179°; C4-N6-C7-C8 -180°; hydrogen bond N6-H···N1 1.98 Å,0.000
2,H15-N1-C2-C3 173°; N1-C2-C3-C4 -71°; C2-C3-C4-O5 -142°; C3-C4-N6-C7 -180°; C4-N6-C7-C8 0°; hydrogen bond N6-H···N1 1.99 Å,0.005
3,H15-N1-C2-C3 -68°; N1-C2-C3-C4 -70°; C2-C3-C4-O5 -143°; C3-C4-N6-C7 179°; C4-N6-C7-C8 -1°; hydrogen bond N6-H···N1 1.98 Å,0.011
4,H15-N1-C2-C3 174°; N1-C2-C3-C4 -70°; C2-C3-C4-O5 -144°; C3-C4-N6-C7 178°; C4-N6-C7-C8 -179°; hydrogen bond N6-H···N1 1.98 Å,0.012
5,H15-N1-C2-C3 -68°; N1-C2-C3-C4 -71°; C2-C3-C4-O5 -143°; C3-C4-N6-C7 180°; C4-N6-C7-C8 -2°; hydrogen bond N6-H···N1 1.99 Å,0.026

NCCC(=O)Nc1cccc(F)c1

conformer,shape,ΔE (eV)
1,H14-N1-C2-C3 -174°; N1-C2-C3-C4 70°; C2-C3-C4-O5 144°; C3-C4-N6-C7 180°; C4-N6-C7-C8 -178°; hydrogen bond N6-H···N1 1.97 Å,0.000
2,H14-N1-C2-C3 -75°; N1-C2-C3-C4 65°; C2-C3-C4-O5 12°; C3-C4-N6-C7 -178°; C4-N6-C7-C8 179°,0.091
3,H14-N1-C2-C3 93°; N1-C2-C3-C4 -64°; C2-C3-C4-O5 -104°; C3-C4-N6-C7 -177°; C4-N6-C7-C8 174°,0.101
4,H14-N1-C2-C3 168°; N1-C2-C3-C4 63°; C2-C3-C4-O5 16°; C3-C4-N6-C7 -178°; C4-N6-C7-C8 1°,0.104
5,H14-N1-C2-C3 57°; N1-C2-C3-C4 63°; C2-C3-C4-O5 11°; C3-C4-N6-C7 -177°; C4-N6-C7-C8 173°,0.132

NCCC(=O)Nc1cccc([N+](=O)[O-])c1

conformer,shape,ΔE (eV)
1,H16-N1-C2-C3 -72°; N1-C2-C3-C4 -70°; C2-C3-C4-O5 -141°; C3-C4-N6-C7 180°; C4-N6-C7-C8 0°; hydrogen bond N6-H···N1 1.96 Å,0.000
2,H16-N1-C2-C3 -174°; N1-C2-C3-C4 70°; C2-C3-C4-O5 143°; C3-C4-N6-C7 -179°; C4-N6-C7-C8 179°; hydrogen bond N6-H···N1 1.97 Å,0.041
3,H16-N1-C2-C3 -76°; N1-C2-C3-C4 64°; C2-C3-C4-O5 12°; C3-C4-N6-C7 -178°; C4-N6-C7-C8 -2°,0.118
4,H16-N1-C2-C3 -145°; N1-C2-C3-C4 -63°; C2-C3-C4-O5 -106°; C3-C4-N6-C7 -177°; C4-N6-C7-C8 172°; hydrogen bond N6-H···N1 2.26 Å,0.153

NCc1cccc(NC(=O)CBr)c1

conformer,shape,ΔE (eV)
1,H14-N1-C2-C3 -69°; N1-C2-C3-C4 150°; C6-C7-N8-C9 -1°; C7-N8-C9-O10 1°; N8-C9-C11-Br12 1°,0.000
2,H14-N1-C2-C3 -60°; N1-C2-C3-C4 -104°; C6-C7-N8-C9 174°; C7-N8-C9-O10 1°; N8-C9-C11-Br12 2°,0.011
3,H14-N1-C2-C3 65°; N1-C2-C3-C4 -129°; C6-C7-N8-C9 -172°; C7-N8-C9-O10 -1°; N8-C9-C11-Br12 -6°,0.045